Bonds broken and formed, calculated (isolated molecules, 298.15 K, bond dissociation enthalpies in kcal/mol, ±0.6 kcal/mol)

CC(C)(C)c1ccncc1C(N)=O + N -> NC(N)=O + CC(C)(C)c1ccncc1; broken C-C in CC(C)(C)c1ccncc1C(N)=O 95.0, N-H in N 107.2; formed C-N in NC(N)=O 96.9, C-H in CC(C)(C)c1ccncc1 112.0; ΔH 202.2 - 208.9 = -6.7 kcal/mol